Bonds broken and formed, computed (isolated molecules, 298.15 K, bond dissociation enthalpies in kJ/mol, machine-learned potential, ±2 kJ/mol):

CN(C)CN(C)C(=O)CC(C)(C)C + methane (C) → trimethylamine (CN(C)C) + CN(C)C(=O)CC(C)(C)C: ΔH 33.7 kJ/mol
  broken: N-C in CN(C)CN(C)C(=O)CC(C)(C)C 308.5, C-H in methane (C) 438.0
  formed: N-C in trimethylamine (CN(C)C) 329.9, C-H in CN(C)C(=O)CC(C)(C)C 382.9

C1=CC(Oc2ccccc2)OOC1 + hydrogen ([H][H]) → OC1C=CCOO1 + benzene (c1ccccc1): ΔH -62.1 kJ/mol
  broken: O-C in C1=CC(Oc2ccccc2)OOC1 422.4, H-H in hydrogen ([H][H]) 435.4
  formed: O-H in OC1C=CCOO1 448.9, C-H in benzene (c1ccccc1) 471.0

NCc1ccc(C(N)=O)nc1 + hydrogen chloride (Cl) → NC(=O)c1ccc(CCl)cn1 + ammonia (N): ΔH -6.6 kJ/mol
  broken: C-N in NCc1ccc(C(N)=O)nc1 305.4, Cl-H in hydrogen chloride (Cl) 431.1
  formed: C-Cl in NC(=O)c1ccc(CCl)cn1 294.5, N-H in ammonia (N) 448.6